Computed conformers (isolated molecules, atoms numbered as in the SMILES, hydrogens last, ±0.004 eV):

C=C[C@H]1C(=O)NC(=O)[C@H]1CCO:

conformer: shape | relative energy (eV)
- 1: C1-C2-C3-C4 125°; C7-C9-C10-C11 -52°; C9-C10-C11-O12 -45°; C10-C11-O12-H23 83°; hydrogen bond O12-H···O8 2.14 Å | 0.000
- 2: C1-C2-C3-C4 2°; C7-C9-C10-C11 -68°; C9-C10-C11-O12 83°; C10-C11-O12-H23 -56°; hydrogen bond O12-H···O8 1.86 Å | 0.026
- 3: C1-C2-C3-C4 120°; C7-C9-C10-C11 -75°; C9-C10-C11-O12 -62°; C10-C11-O12-H23 171° | 0.046
- 4: C1-C2-C3-C4 1°; C7-C9-C10-C11 -73°; C9-C10-C11-O12 -63°; C10-C11-O12-H23 169° | 0.066
- 5: C1-C2-C3-C4 120°; C7-C9-C10-C11 -167°; C9-C10-C11-O12 -179°; C10-C11-O12-H23 -61° | 0.089

C=C[C@H]1C(=O)NC(=O)[C@@H]1CCO:

- 1: C1-C2-C3-C4 -135°; C7-C9-C10-C11 70°; C9-C10-C11-O12 -80°; C10-C11-O12-H23 56°; hydrogen bond O12-H···O8 1.88 Å | 0.000
- 2: C1-C2-C3-C4 -133°; C7-C9-C10-C11 -72°; C9-C10-C11-O12 46°; C10-C11-O12-H23 56° | 0.001
- 3: C1-C2-C3-C4 124°; C7-C9-C10-C11 70°; C9-C10-C11-O12 -80°; C10-C11-O12-H23 56°; hydrogen bond O12-H···O8 1.88 Å | 0.006
- 4: C1-C2-C3-C4 123°; C7-C9-C10-C11 -71°; C9-C10-C11-O12 45°; C10-C11-O12-H23 56° | 0.015
- 5: C1-C2-C3-C4 -134°; C7-C9-C10-C11 79°; C9-C10-C11-O12 63°; C10-C11-O12-H23 -170° | 0.026

N[C@H](OC(F)(F)F)c1ccccc1:

- 1: H14-N1-C2-O3 65°; N1-C2-O3-C4 -77°; C2-O3-C4-F5 37°; N1-C2-C8-C9 4° | 0.000
- 2: H14-N1-C2-O3 161°; N1-C2-O3-C4 146°; C2-O3-C4-F5 177°; N1-C2-C8-C9 -120° | 0.007
- 3: H14-N1-C2-O3 -67°; N1-C2-O3-C4 -44°; C2-O3-C4-F5 -162°; N1-C2-C8-C9 23° | 0.124
- 4: H14-N1-C2-O3 -64°; N1-C2-O3-C4 -84°; C2-O3-C4-F5 167°; N1-C2-C8-C9 -153° | 0.129

CS(=O)(=O)C#CCc1ccc(C(F)(F)F)cc1:

- 1: C6-C7-C8-C9 -14°; C10-C11-C12-F13 125° | 0.000
- 2: C6-C7-C8-C9 -31°; C10-C11-C12-F13 -131° | 0.003
- 3: C6-C7-C8-C9 -3°; C10-C11-C12-F13 -108° | 0.005
- 4: C6-C7-C8-C9 106°; C10-C11-C12-F13 56° | 0.020
- 5: C6-C7-C8-C9 90°; C10-C11-C12-F13 -33° | 0.026